# Isomers of C14H24OS (computed, gas phase, 298.15 K, ±3 kJ/mol)

| isomer | relative enthalpy (kJ/mol) |
| --- | --- |
| C1CC[C@H]2CC[C@H]3CSCC[C@@H]3C[C@@H]2OC1 | 0 |
| C1CC[C@H]2C[C@H]3SCOC[C@H]3CCC[C@@H]2C1 | 4 |